Calculated bonds broken and formed (gas phase, 298.15 K, bond dissociation enthalpies in kcal/mol, from a machine-learned potential, ±0.6 kcal/mol)

COC(=O)CC(=O)OCNC(C)=O + OO (hydrogen peroxide) -> CC(=O)NCOC(=O)O + COC(=O)CO: ΔH -61.7 kcal/mol
  broken: C-C in COC(=O)CC(=O)OCNC(C)=O 88.9, O-O in OO (hydrogen peroxide) 50.1
  formed: C-O in CC(=O)NCOC(=O)O 109.8, C-O in COC(=O)CO 90.9